**Conformers, computed (isolated molecules, atoms numbered as in the SMILES, hydrogens last, ±0.004 eV)**

**C=C[C@@H](OC(C)=N)C(C)C**

conformer: shape, ΔE (eV)
1: C1-C2-C3-O4 132°; C2-C3-O4-C5 -152°; C3-O4-C5-C6 -180°; C2-C3-C8-C9 72°, 0.000
2: C1-C2-C3-O4 122°; C2-C3-O4-C5 -86°; C3-O4-C5-C6 176°; C2-C3-C8-C9 68°, 0.016
3: C1-C2-C3-O4 3°; C2-C3-O4-C5 -120°; C3-O4-C5-C6 178°; C2-C3-C8-C9 -62°, 0.017
4: C1-C2-C3-O4 129°; C2-C3-O4-C5 -113°; C3-O4-C5-C6 178°; C2-C3-C8-C9 -59°, 0.037
5: C1-C2-C3-O4 130°; C2-C3-O4-C5 -119°; C3-O4-C5-C6 178°; C2-C3-C8-C9 -57°, 0.039

**CSCOc1cccc(CO)c1**

1: C1-S2-C3-O4 -67°; S2-C3-O4-C5 -74°; C3-O4-C5-C6 178°; C8-C9-C10-O11 -146°; C9-C10-O11-H23 55°, 0.000
2: C1-S2-C3-O4 66°; S2-C3-O4-C5 73°; C3-O4-C5-C6 -176°; C8-C9-C10-O11 -129°; C9-C10-O11-H23 55°, 0.005
3: C1-S2-C3-O4 65°; S2-C3-O4-C5 75°; C3-O4-C5-C6 -180°; C8-C9-C10-O11 70°; C9-C10-O11-H23 51°, 0.022
4: C1-S2-C3-O4 -68°; S2-C3-O4-C5 176°; C3-O4-C5-C6 -175°; C8-C9-C10-O11 -136°; C9-C10-O11-H23 59°, 0.049
5: C1-S2-C3-O4 69°; S2-C3-O4-C5 -179°; C3-O4-C5-C6 179°; C8-C9-C10-O11 -128°; C9-C10-O11-H23 55°, 0.051

**CC(C)(CO)C1CC1**

1: C1-C2-C4-O5 180°; C2-C4-O5-H17 53°; C1-C2-C6-C7 -154°, 0.000
2: C1-C2-C4-O5 -59°; C2-C4-O5-H17 71°; C1-C2-C6-C7 -150°, 0.043
3: C1-C2-C4-O5 -60°; C2-C4-O5-H17 -180°; C1-C2-C6-C7 159°, 0.044
4: C1-C2-C4-O5 61°; C2-C4-O5-H17 -74°; C1-C2-C6-C7 -39°, 0.047
5: C1-C2-C4-O5 63°; C2-C4-O5-H17 -66°; C1-C2-C6-C7 42°, 0.082